Bonds broken and formed (calculated, gas phase, 298.15 K, bond dissociation enthalpies in kcal/mol, ±0.5 kcal/mol)

NC(=O)COC(=O)NCCO + hydrogen, [H][H] -> formamide, NC=O + COC(=O)NCCO; broken C-C in NC(=O)COC(=O)NCCO 85.9, H-H in hydrogen, [H][H] 104.1; formed C-H in formamide, NC=O 93.8, C-H in COC(=O)NCCO 99.6; ΔH 190.0 - 193.4 = -3.4 kcal/mol

O=[N+]([O-])c1ccc(C(F)F)nc1 + methane, C -> CC(F)F + 3-nitropyridine, O=[N+]([O-])c1cccnc1; broken C-C in O=[N+]([O-])c1ccc(C(F)F)nc1 101.4, C-H in methane, C 104.7; formed C-C in CC(F)F 97.1, C-H in 3-nitropyridine, O=[N+]([O-])c1cccnc1 108.4; ΔH 206.1 - 205.5 = 0.6 kcal/mol

COC(O)(CO)C(F)(F)F + methane, C -> dimethyl ether, COC + OCC(O)C(F)(F)F; broken O-C in COC(O)(CO)C(F)(F)F 89.2, C-H in methane, C 104.7; formed O-C in dimethyl ether, COC 83.5, C-H in OCC(O)C(F)(F)F 96.5; ΔH 193.9 - 180.0 = 13.9 kcal/mol

C=CC1CCCC(C(N)=O)N1 + methane, C -> propene, C=CC + NC(=O)C1CCCCN1; broken C-C in C=CC1CCCC(C(N)=O)N1 95.0, C-H in methane, C 104.7; formed C-C in propene, C=CC 101.1, C-H in NC(=O)C1CCCCN1 92.9; ΔH 199.7 - 194.0 = 5.7 kcal/mol